Calculated electron affinities of radicals (isolated molecules, 298.15 K, from a machine-learned potential, ±0.6 kcal/mol)

{"radical": "O=C1[CH]C(c2ccc(F)cc2)CC=C1", "anion": "O=C1C=CCC(c2ccc(F)cc2)[CH-]1", "electron_affinity_kcal_per_mol": 45.5}
{"radical": "CC[C]1CC1=O", "anion": "CC[C-]1CC1=O", "electron_affinity_kcal_per_mol": 41.8}
{"radical": "C=CC[Si](C)(C)C1CCC([N]C)C1", "anion": "C=CC[Si](C)(C)C1CCC([N-]C)C1", "electron_affinity_kcal_per_mol": 23.7}
{"radical": "[NH]C(=O)c1ccc(N[N+](=O)[O-])cc1", "anion": "[NH-]C(=O)c1ccc(N[N+](=O)[O-])cc1", "electron_affinity_kcal_per_mol": 77.6}
{"radical": "O=C([CH]c1ccc(F)cc1)N=Cc1ccncc1", "anion": "O=C([CH-]c1ccc(F)cc1)N=Cc1ccncc1", "electron_affinity_kcal_per_mol": 61.2}
{"radical": "[C]#Cc1cc2ccc(NC(C)=O)cc2o1", "anion": "[C-]#Cc1cc2ccc(NC(C)=O)cc2o1", "electron_affinity_kcal_per_mol": 75.8}
{"radical": "C#Cc1cc2ccc([N]C(C)=O)cc2o1", "anion": "C#Cc1cc2ccc([N-]C(C)=O)cc2o1", "electron_affinity_kcal_per_mol": 64.4}
{"radical": "C#Cc1cc2ccc(NC([CH2])=O)cc2o1", "anion": "C#Cc1cc2ccc(NC([CH2-])=O)cc2o1", "electron_affinity_kcal_per_mol": 48.8}
{"radical": "[S]c1cncnn1", "anion": "[S-]c1cncnn1", "electron_affinity_kcal_per_mol": 74.7}
{"radical": "NCC[N]S(=O)(=O)C[N+](=O)[O-]", "anion": "NCC[N-]S(=O)(=O)C[N+](=O)[O-]", "electron_affinity_kcal_per_mol": 86.6}
{"radical": "COC(=O)N1CC[CH]C1=O", "anion": "COC(=O)N1CC[CH-]C1=O", "electron_affinity_kcal_per_mol": 44.0}